Isomers (computed, gas phase, 298.15 K)

C14H27NOSi (±0.3 kcal/mol):

isomer,enthalpy above the lowest of these (kcal/mol)
C[C@H]1CC[C@H]2CO[C@H]3[C@H](C[C@H]3[Si](C)(C)C)[C@@H]2N1,0.0
C[C@H]1CC[C@H]2CO[C@@H]3[C@@H](C[C@H]3[Si](C)(C)C)[C@@H]2N1,0.1
C[C@H]1CC[C@H]2CO[C@@H]3[C@@H](C[C@@H]3[Si](C)(C)C)[C@H]2N1,0.7
C[C@H]1CC[C@H]2CO[C@@H]3[C@@H](C[C@@H]3[Si](C)(C)C)[C@@H]2N1,1.6

C18H26N2O2 (±0.9 kcal/mol):

isomer,enthalpy above the lowest of these (kcal/mol)
O=C(c1ccccc1CCO)[C@H]1CC[C@@H]2CNCN[C@H]2CC1,0.0
OCC[C@]1(Cc2cccc3c2NCNC3)CC[C@@H]2CC[C@@H]2O1,16.2